Distorted molecules, calculated positions (Å) and forces (eV/Å, ±0.009). Atoms in the order of the SMILES, hydrogens last

C#CC[C@](N)(O)Br

Energy above the relaxed shape: 3.709 eV

C1: at (-1.343, -0.227, 2.263); force (-12.764, 4.591, 15.232)
C2: at (-0.735, -0.597, 1.427); force (9.971, -2.689, -10.646)
C3: at (0.397, -0.525, 0.550); force (-3.696, -7.490, -4.481)
C4: at (0.141, 0.240, -0.751); force (2.905, -0.199, 0.446)
N5: at (1.309, 0.268, -1.592); force (-0.847, 1.282, -1.338)
O6: at (0.224, 1.505, -0.373); force (-5.827, 3.977, 3.841)
Br7: at (-1.573, -0.364, -1.628); force (0.359, 0.288, 0.149)
H8: at (-2.170, -0.121, 3.159); force (2.847, -0.157, -3.014)
H9: at (0.405, -1.788, 0.201); force (0.158, 2.976, 0.385)
H10: at (1.354, -0.520, 0.856); force (2.988, 1.211, 1.652)
H11: at (1.149, 0.942, -2.406); force (0.121, -0.875, 1.857)
H12: at (1.324, -0.574, -2.042); force (0.656, -3.023, -1.515)
H13: at (-0.598, 1.609, 0.352); force (3.129, 0.108, -2.566)

C=CCO/C=C\S(C)(=O)=O

Energy above the relaxed shape: 2.759 eV

C1: at (-0.735, -1.427, 2.082); force (0.005, 0.022, -0.001)
C2: at (-0.254, -0.343, 2.686); force (0.000, 0.012, -0.016)
C3: at (0.172, 0.901, 1.973); force (-0.056, 0.013, 0.127)
O4: at (0.148, 0.750, 0.555); force (-0.038, -0.021, -0.119)
C5: at (1.214, 0.125, 0.035); force (0.870, 0.030, 0.496)
C6: at (1.206, -0.425, -1.183); force (0.171, 0.855, 1.868)
S7: at (-0.317, -0.461, -1.918); force (10.284, -0.731, -14.778)
C8: at (-0.737, 1.082, -2.484); force (-0.782, 1.672, 1.070)
O9: at (0.184, -1.166, -3.405); force (-1.580, 2.815, 5.416)
O10: at (-1.267, -1.202, -1.390); force (-8.265, -4.923, 6.036)
H11: at (-1.028, -2.287, 2.665); force (-0.002, -0.010, -0.019)
H12: at (-0.859, -1.477, 1.008); force (-0.006, -0.033, 0.070)
H13: at (-0.158, -0.308, 3.766); force (0.003, -0.002, -0.012)
H14: at (-0.504, 1.727, 2.190); force (0.001, -0.007, -0.006)
H15: at (1.176, 1.203, 2.287); force (-0.003, -0.001, -0.032)
H16: at (2.111, 0.118, 0.646); force (-0.027, 0.053, 0.083)
H17: at (2.099, -0.857, -1.604); force (-0.420, -0.089, -0.363)
H18: at (-0.931, 1.574, -1.536); force (-0.342, 1.007, -0.115)
H19: at (-1.648, 1.007, -3.075); force (0.071, -0.245, 0.106)
H20: at (0.045, 1.585, -3.048); force (0.116, -0.413, 0.189)